**Hydrogenation of the C#C bond to C=C with [H][H] by substituent (calculated, isolated molecules, 298.15 K, from a machine-learned potential, ±1.8 kJ/mol)**

{"substituent": "acetoxy", "molecule": "C#COC(C)=O", "product": "C=COC(C)=O", "reaction_enthalpy_kj_per_mol": -231.0}
{"substituent": "4-pyridyl", "molecule": "C#Cc1ccncc1", "product": "C=Cc1ccncc1", "reaction_enthalpy_kj_per_mol": -174.2}
{"substituent": "4-chlorophenyl", "molecule": "C#Cc1ccc(Cl)cc1", "product": "C=Cc1ccc(Cl)cc1", "reaction_enthalpy_kj_per_mol": -171.7}
{"substituent": "4-aminophenyl", "molecule": "C#Cc1ccc(N)cc1", "product": "C=Cc1ccc(N)cc1", "reaction_enthalpy_kj_per_mol": -168.8}
{"substituent": "chloromethyl", "molecule": "C#CCCl", "product": "C=CCCl", "reaction_enthalpy_kj_per_mol": -181.9}
{"substituent": "trifluoromethyl", "molecule": "C#CC(F)(F)F", "product": "C=CC(F)(F)F", "reaction_enthalpy_kj_per_mol": -205.5}
{"substituent": "methoxycarbonyl", "molecule": "C#CC(=O)OC", "product": "C=CC(=O)OC", "reaction_enthalpy_kj_per_mol": -199.9}
{"substituent": "trimethylsilyl", "molecule": "C#C[Si](C)(C)C", "product": "C=C[Si](C)(C)C", "reaction_enthalpy_kj_per_mol": -134.5}
{"substituent": "4-(trifluoromethyl)phenyl", "molecule": "C#Cc1ccc(C(F)(F)F)cc1", "product": "C=Cc1ccc(C(F)(F)F)cc1", "reaction_enthalpy_kj_per_mol": -172.8}
{"substituent": "nitro", "molecule": "C#C[N+](=O)[O-]", "product": "C=C[N+](=O)[O-]", "reaction_enthalpy_kj_per_mol": -252.7}
{"substituent": "allyl", "molecule": "C#CCC=C", "product": "C=CCC=C", "reaction_enthalpy_kj_per_mol": -167.9}
{"substituent": "aminomethyl", "molecule": "C#CCN", "product": "C=CCN", "reaction_enthalpy_kj_per_mol": -171.3}
{"substituent": "methoxy", "molecule": "C#COC", "product": "C=COC", "reaction_enthalpy_kj_per_mol": -219.2}
{"substituent": "phenoxy", "molecule": "C#COc1ccccc1", "product": "C=COc1ccccc1", "reaction_enthalpy_kj_per_mol": -214.6}
{"substituent": "bromo", "molecule": "C#CBr", "product": "C=CBr", "reaction_enthalpy_kj_per_mol": -205.9}
{"substituent": "formyl", "molecule": "C#CC=O", "product": "C=CC=O", "reaction_enthalpy_kj_per_mol": -198.4}
{"substituent": "cyano", "molecule": "C#CC#N", "product": "C=CC#N", "reaction_enthalpy_kj_per_mol": -186.5}
{"substituent": "2-oxopropyl", "molecule": "C#CCC(C)=O", "product": "C=CCC(C)=O", "reaction_enthalpy_kj_per_mol": -170.0}
{"substituent": "dimethylamino", "molecule": "C#CN(C)C", "product": "C=CN(C)C", "reaction_enthalpy_kj_per_mol": -197.2}
{"substituent": "methoxymethyl", "molecule": "C#CCOC", "product": "C=CCOC", "reaction_enthalpy_kj_per_mol": -175.8}